**Computed geometry and vibrations (isolated molecules, Å, at the energy minimum)**

OCCO/N=C(\NO)c1nnns1, C4H7N5O3S:

Harmonic vibrations (cm^-1): 28, 39, 53, 95, 114, 160, 175, 207, 230, 263, 294, 332, 345, 380, 419, 480, 533, 573, 622, 659, 707, 737, 776, 804, 894, 911, 936, 981, 1039, 1070, 1108, 1116, 1128, 1152, 1255, 1274, 1275, 1333, 1372, 1392, 1407, 1464, 1478, 1509, 1516, 1529, 1655, 3013, 3062, 3071, 3140, 3564, 3773, 3866
Zero-point energy: 87.6 kcal/mol
Entropy at 298.15 K (vibrations below 60 cm^-1 counted as 60): 481.2 J/(mol K)
Rotational constants (GHz): 1.256, 0.394, 0.329

20
OCCO/N=C(\NO)c1nnns1
N 2.356 -2.067 3.156
N 3.263 -2.047 2.256
H -3.410 -0.526 -1.738
H -3.690 1.156 -0.052
C -2.747 0.721 -0.396
O -2.852 0.252 -1.728
C 1.117 -0.113 0.106
H -1.673 2.284 0.607
H -1.879 2.526 -1.149
O -0.393 1.283 -0.659
H -2.464 -0.082 0.289
H 3.135 -1.319 -1.193
C 1.729 -0.895 1.178
O 2.261 -1.248 -1.593
S 0.981 -1.245 2.660
N 1.783 -0.005 -1.101
H 1.181 0.381 -1.816
N 0.053 0.541 0.426
N 2.942 -1.391 1.113
C -1.692 1.794 -0.366

OCCO/N=C\[C@@]12CCC[C@@H]1CCO2, C10H17NO3:

Harmonic vibrations (cm^-1): 51, 78, 100, 112, 154, 184, 191, 235, 247, 294, 331, 380, 399, 455, 509, 537, 546, 597, 608, 624, 637, 740, 776, 837, 859, 864, 890, 898, 908, 932, 936, 945, 977, 1002, 1014, 1032, 1057, 1076, 1084, 1101, 1126, 1139, 1146, 1174, 1200, 1221, 1233, 1256, 1261, 1282, 1295, 1313, 1325, 1333, 1346, 1348, 1354, 1363, 1388, 1393, 1412, 1468, 1482, 1490, 1494, 1498, 1508, 1512, 1529, 1670, 3008, 3026, 3029, 3038, 3049, 3053, 3073, 3095, 3097, 3104, 3109, 3113, 3121, 3126, 3138, 3166, 3678
Zero-point energy: 169.8 kcal/mol
Entropy at 298.15 K (vibrations below 60 cm^-1 counted as 60): 464.5 J/(mol K)
Rotational constants (GHz): 1.333, 0.508, 0.464

31
OCCO/N=C\[C@@]12CCC[C@@H]1CCO2
C -1.775 0.092 0.676
H 0.476 3.422 1.223
O 0.947 1.526 0.810
H -1.539 1.071 1.085
C 0.234 -0.828 -0.337
H -0.627 -2.351 -1.574
N 2.032 0.763 0.374
C 0.010 -3.139 0.326
H 2.467 -1.002 -0.404
O -0.408 0.098 -1.222
H 1.420 4.396 -0.834
H -0.061 -0.594 1.826
H -2.727 -0.247 1.083
H -2.030 -2.515 0.579
C -1.070 -2.366 1.080
H 1.125 -2.487 -1.470
H 2.173 2.851 -1.246
H 0.924 -3.186 0.924
H -2.194 1.080 -1.249
O 0.110 2.967 -1.418
H -1.187 -2.677 2.117
C 1.309 3.315 -0.761
H -0.277 -4.159 0.077
C -0.642 -0.897 0.958
H -2.325 -0.691 -1.274
H 2.236 3.101 1.185
C 0.226 -2.258 -0.900
C 1.648 -0.355 -0.112
C 1.278 2.908 0.697
C -1.785 0.158 -0.842
H 0.032 2.003 -1.375

OCCO/N=C\[C@@]12CCC[C@H]1CCO2, C10H17NO3:

Harmonic vibrations (cm^-1): 49, 65, 101, 106, 118, 149, 179, 214, 236, 271, 303, 343, 397, 459, 501, 520, 563, 602, 633, 648, 694, 717, 772, 808, 841, 871, 876, 889, 903, 909, 935, 944, 954, 980, 1004, 1025, 1057, 1088, 1101, 1126, 1145, 1154, 1160, 1188, 1204, 1231, 1236, 1250, 1257, 1270, 1286, 1295, 1301, 1321, 1337, 1349, 1359, 1382, 1389, 1409, 1425, 1460, 1479, 1495, 1508, 1509, 1511, 1525, 1531, 1667, 3007, 3013, 3053, 3058, 3060, 3067, 3069, 3075, 3094, 3106, 3108, 3124, 3128, 3130, 3148, 3166, 3680
Zero-point energy: 169.6 kcal/mol
Entropy at 298.15 K (vibrations below 60 cm^-1 counted as 60): 473.8 J/(mol K)
Rotational constants (GHz): 1.231, 0.526, 0.435

31
OCCO/N=C\[C@@]12CCC[C@H]1CCO2
H 1.742 3.507 0.907
C 0.672 -0.997 -1.831
H 1.138 -1.398 1.926
C -1.031 -1.629 2.234
C -0.558 -1.963 -0.082
O 2.349 2.103 -1.287
H 1.983 1.289 -0.912
H 0.265 -2.649 0.145
H 1.499 -1.620 -2.163
C 1.357 3.098 -1.170
H -0.757 -2.414 2.934
C -1.046 0.499 0.101
H 0.337 0.114 2.371
H 0.489 2.869 -1.797
H 0.523 -0.195 -2.554
C -0.617 -1.823 -1.590
H -2.583 -1.717 0.672
H -2.048 0.263 -0.241
O 0.436 1.999 0.755
H -0.590 -2.769 -2.126
H 1.790 4.035 -1.522
H -1.751 -0.989 2.741
C -1.656 -2.230 0.931
O 1.071 -0.416 -0.559
C -0.026 -0.603 0.328
C 0.228 -0.810 1.812
N -0.838 1.753 0.234
H -1.889 -3.287 1.037
H 0.111 4.001 0.357
C 0.901 3.254 0.264
H -1.501 -1.273 -1.914

OCCO/N=C/c1ccnc(/C=N\[C@@H]2CCC[C@@H]3OCO[C@H]32)c1F, C16H20FN3O4:

Harmonic vibrations (cm^-1): 6, 11, 23, 32, 46, 58, 67, 72, 106, 119, 150, 155, 180, 192, 204, 238, 241, 258, 276, 331, 336, 340, 373, 386, 390, 402, 444, 462, 507, 510, 529, 539, 574, 575, 580, 613, 648, 720, 729, 770, 827, 854, 861, 866, 873, 878, 890, 910, 915, 938, 958, 967, 979, 991, 1010, 1022, 1025, 1031, 1076, 1091, 1093, 1104, 1121, 1125, 1136, 1148, 1158, 1170, 1179, 1198, 1218, 1222, 1240, 1241, 1254, 1265, 1267, 1284, 1299, 1306, 1337, 1345, 1348, 1372, 1375, 1386, 1389, 1393, 1402, 1414, 1415, 1429, 1435, 1440, 1448, 1494, 1497, 1505, 1507, 1510, 1511, 1554, 1598, 1642, 1664, 1697, 2970, 3002, 3028, 3029, 3031, 3041, 3045, 3050, 3082, 3091, 3091, 3099, 3107, 3108, 3115, 3116, 3160, 3185, 3221, 3836
Zero-point energy: 224.0 kcal/mol
Entropy at 298.15 K (vibrations below 60 cm^-1 counted as 60): 660.1 J/(mol K)
Rotational constants (GHz): 0.500, 0.093, 0.086

44
OCCO/N=C/c1ccnc(/C=N\[C@@H]2CCC[C@@H]3OCO[C@H]32)c1F
C 0.895 -2.713 1.480
H 1.066 0.443 5.197
C 0.075 0.444 4.738
H -1.787 -0.629 4.927
H -0.687 0.494 2.706
H 1.989 2.614 1.408
O 0.479 -3.192 2.747
C -0.215 -2.097 4.874
N 1.231 1.411 2.824
H 0.884 1.095 -7.778
H 0.767 -2.276 5.316
H -2.999 1.523 0.053
C -1.543 1.286 -1.503
O 0.569 -0.942 -7.530
C -0.179 1.278 -1.799
H -0.392 1.394 5.000
H -0.581 0.408 -8.490
C 0.678 1.483 -0.729
C 0.073 0.378 -7.621
H 1.804 -1.078 3.456
O 1.018 -1.293 1.555
C 0.352 1.071 -3.145
C -0.716 0.771 -6.399
H 1.854 -3.174 1.247
C -1.946 1.502 -0.196
H -2.264 1.128 -2.291
N -1.103 1.696 0.823
C -0.759 -0.720 5.287
C 1.188 1.923 1.661
H 1.115 -0.988 -6.741
H -1.157 1.763 -6.517
H -1.498 0.042 -6.189
F 2.002 1.490 -0.941
C 0.207 1.679 0.566
H 0.154 -2.940 0.711
C -0.097 -2.058 3.376
N -0.463 0.986 -4.128
C 0.847 -0.974 2.929
H -1.086 -1.863 2.937
O 0.217 0.787 -5.316
C 0.270 0.389 3.217
H -0.883 -2.892 5.202
H 1.424 1.000 -3.297
H -0.803 -0.649 6.374